Enthalpies of homolysis of COC=CS(C)=O, calculated (isolated molecules, 298.15 K, from a machine-learned potential, ±1.8 kJ/mol)

{"bond": "C-H", "radicals_formed": "CO[C]=CS(C)=O + [H] (hydrogen atom)", "enthalpy_of_homolysis_kj_per_mol": 460}
{"bond": "C-H", "radicals_formed": "COC=[C]S(C)=O + [H] (hydrogen atom)", "enthalpy_of_homolysis_kj_per_mol": 450}
{"bond": "C-H", "radicals_formed": "[CH2]S(=O)C=COC + [H] (hydrogen atom)", "enthalpy_of_homolysis_kj_per_mol": 425}
{"bond": "C-O", "radicals_formed": "C[O] (methoxy radical) + [CH]=CS(C)=O", "enthalpy_of_homolysis_kj_per_mol": 421}
{"bond": "C-H", "radicals_formed": "[CH2]OC=CS(C)=O + [H] (hydrogen atom)", "enthalpy_of_homolysis_kj_per_mol": 414}
{"bond": "C-S", "radicals_formed": "[CH]=COC + C[S]=O", "enthalpy_of_homolysis_kj_per_mol": 275}
{"bond": "C-O", "radicals_formed": "[CH3] (methyl radical) + CS(=O)C=C[O]", "enthalpy_of_homolysis_kj_per_mol": 268}
{"bond": "C-S", "radicals_formed": "COC=C[S]=O + [CH3] (methyl radical)", "enthalpy_of_homolysis_kj_per_mol": 212}